Geometry (calculated, isolated molecules, Å, at the energy minimum)

CS(=O)(=O)[C@H](N)N1CC[C@@H](C(F)(F)F)[C@@H]1CO, C8H15F3N2O3S

Rotational constants (GHz): 0.855, 0.243, 0.227

32
CS(=O)(=O)[C@H](N)N1CC[C@@H](C(F)(F)F)[C@@H]1CO
C -2.014 -0.992 0.051
H 1.463 1.824 1.803
H 1.297 -1.434 -1.834
H -2.470 -1.935 0.347
H -2.581 -0.188 0.532
C -0.564 -0.963 0.502
C -0.206 1.430 0.709
H -1.803 2.343 -1.618
F 1.282 -4.173 0.473
C -0.771 2.612 -1.830
O 1.487 3.002 -0.586
H -1.424 -0.256 -1.607
H -0.256 1.829 -2.378
H 0.074 2.305 2.513
C 0.643 -3.116 0.988
C 1.473 -1.495 -0.762
C 0.250 -2.135 -0.083
N 0.105 0.239 -0.041
S 0.078 2.913 -0.311
H 2.387 -2.061 -0.598
H -1.278 1.452 0.904
O -2.103 -0.894 -1.356
F 1.459 -2.573 1.903
O -0.579 3.993 0.370
H -0.733 3.553 -2.373
H 2.046 0.624 -0.782
F -0.429 -3.582 1.645
N 0.494 1.571 1.958
H -0.354 -2.689 -0.799
H 2.011 -0.138 0.822
H -0.513 -0.968 1.596
C 1.530 -0.102 -0.161

CS(=O)(=O)[C@H](N)n1cnnn1, C3H7N5O2S

Rotational constants (GHz): 1.932, 0.759, 0.684

18
CS(=O)(=O)[C@H](N)n1cnnn1
H -1.170 0.124 2.256
H -1.731 0.288 -0.550
N 0.187 1.006 -0.579
N 0.878 2.853 0.175
O 0.910 -1.874 0.256
N -0.160 2.092 0.142
H 0.162 -1.382 -2.004
H -0.121 -1.190 2.864
H 2.013 0.431 -1.541
S -0.381 -1.336 0.586
N -0.612 -0.727 -1.994
H 0.610 0.226 2.053
C 1.467 1.150 -0.959
C -0.730 -0.099 -0.719
N 1.916 2.296 -0.505
C -0.252 -0.433 2.093
H -1.457 -1.236 -2.213
O -1.529 -2.189 0.639

CS(=O)(=O)[C@H](NC(=O)N1CCC[C@H]1OCCO)c1nc(C=O)co1, C13H19N3O7S

Rotational constants (GHz): 0.283, 0.162, 0.143

43
CS(=O)(=O)[C@H](NC(=O)N1CCC[C@H]1OCCO)c1nc(C=O)co1
H -1.099 -2.060 1.573
H 2.365 0.591 -0.084
H 1.020 2.941 -2.335
H 2.336 2.632 -1.194
H 0.269 -2.140 3.870
C 1.288 2.414 -1.419
H 0.174 2.257 1.582
C -3.560 0.889 -0.202
H 0.354 0.335 0.593
N 0.174 -0.651 0.761
C 2.881 -1.055 -2.947
C 2.144 -2.027 -2.032
O 0.835 2.199 0.882
H 2.818 -2.763 -1.591
C 0.456 -1.071 3.824
O -6.346 0.144 -0.940
O -2.310 0.751 0.308
H 3.711 -1.525 -3.468
S -0.956 -0.276 3.132
N -3.391 -1.165 0.666
C 0.648 -1.591 -0.143
C -4.230 -0.271 0.011
C -2.289 -0.515 0.811
H 0.557 -0.656 4.824
H -0.629 2.661 -0.511
N 1.614 -1.144 -0.991
C -5.605 -0.619 -0.363
C 2.113 0.198 -1.070
O -0.665 1.129 3.003
C 3.321 0.050 -1.989
C 0.414 2.889 -0.283
H 3.568 0.990 -2.479
H -5.917 -1.635 -0.078
O 0.246 -2.743 -0.152
H 1.325 -0.840 3.217
H 0.524 3.971 -0.163
H 2.193 -0.646 -3.685
H -3.811 1.823 -0.667
H 4.181 -0.272 -1.399
O -2.129 -0.685 3.837
C -1.029 -0.978 1.461
O 1.102 1.025 -1.651
H 1.334 -2.562 -2.520